Bonds broken and formed (calculated, isolated molecules, 298.15 K, bond dissociation enthalpies in kJ/mol, ±3 kJ/mol)

COCC=CC=Cc1ccncc1 + ClCl → COCCl + ClC=CC=Cc1ccncc1: ΔH -97 kJ/mol
  broken: C-C in COCC=CC=Cc1ccncc1 412, Cl-Cl in ClCl 242
  formed: C-Cl in COCCl 349, C-Cl in ClC=CC=Cc1ccncc1 402